**Computed bond dissociation enthalpy by substituent (gas phase, 298.15 K, from a machine-learned potential, ±2 kJ/mol)**

substituent: molecule; product; bond dissociation enthalpy (kJ/mol)
methylthio: CSCCc1ccccc1; CS[CH]Cc1ccccc1 + [H]; 390
acetamido: CC(=O)NCCc1ccccc1; CC(=O)N[CH]Cc1ccccc1 + [H]; 391
vinyl: C=CCCc1ccccc1; C=C[CH]Cc1ccccc1 + [H]; 358
ethynyl: C#CCCc1ccccc1; C#C[CH]Cc1ccccc1 + [H]; 374
isopropyl: CC(C)CCc1ccccc1; CC(C)[CH]Cc1ccccc1 + [H]; 417

trimethylsilyl: C[Si](C)(C)C(N)C(=O)NCOc1ccccc1; C[Si](C)(C)[CH]N + O=[C]NCOc1ccccc1; 347
cyanomethyl: N#CCC(N)C(=O)NCOc1ccccc1; N#CC[CH]N + O=[C]NCOc1ccccc1; 350
carbamoyl: NC(=O)C(N)C(=O)NCOc1ccccc1; N[CH]C(N)=O + O=[C]NCOc1ccccc1; 322
2-hydroxyethyl: NC(CCO)C(=O)NCOc1ccccc1; N[CH]CCO + O=[C]NCOc1ccccc1; 354
H: NCC(=O)NCOc1ccccc1; [CH2]N + O=[C]NCOc1ccccc1; 351

phenyl: O=NOCCCc1ccccc1; [CH2]ON=O + [CH2]Cc1ccccc1; 373
vinyl: C=CCCCON=O; [CH2]CC=C + [CH2]ON=O; 370
carbamoyl: NC(=O)CCCON=O; [CH2]CC(N)=O + [CH2]ON=O; 373
hydroxymethyl: O=NOCCCCO; [CH2]ON=O + [CH2]CCO; 370
H: CCCON=O; [CH2]C + [CH2]ON=O; 367